Relaxed molecules, calculated positions (Å). Atoms in the order of the SMILES, hydrogens last

atom  x (Å)   y (Å)   z (Å)
C1    1.386   -0.348  3.445
C2    1.248   -0.667  2.153
C3    0.363   0.035   1.239
C4    0.221   -0.280  -0.055
C5    -0.685  0.427   -1.015
C6    0.121   1.049   -2.154
C7    -1.733  -0.536  -1.569
H8    0.828   0.472   3.877
H9    2.051   -0.896  4.095
H10   1.818   -1.493  1.740
H11   -0.210  0.861   1.650
H12   0.799   -1.107  -0.461
H13   -1.197  1.225   -0.470
H14   0.654   0.273   -2.707
H15   -0.536  1.568   -2.853
H16   0.854   1.759   -1.775
H17   -2.333  -0.968  -0.769
H18   -2.399  -0.025  -2.264
H19   -1.250  -1.354  -2.107

Bonds of each atom but hydrogen, with their lengths:
C1: C2 1.338, H8 1.082, H9 1.079
C2: C1 1.338, C3 1.453, H10 1.085
C3: C2 1.453, C4 1.339, H11 1.086
C4: C3 1.339, C5 1.497, H12 1.088
C5: C4 1.497, C6 1.528, C7 1.527, H13 1.094
C6: C5 1.528, H14 1.092, H15 1.091, H16 1.089
C7: C5 1.527, H17 1.089, H18 1.090, H19 1.092

Double bonds: C1=C2, C3=C4

SMILES: C=C/C=C/C(C)C

---

atom  x (Å)   y (Å)   z (Å)
C1    1.819   1.629   -1.694
C2    0.552   1.142   -1.049
O3    -0.473  1.784   -1.056
C4    0.638   -0.227  -0.370
C5    1.218   -0.052  1.012
C6    0.515   -0.214  2.134
C7    -0.935  -0.594  2.158
C8    -1.612  -0.393  0.807
C9    -0.708  -0.930  -0.285
N10   -1.385  -0.904  -1.639
O11   -2.598  -0.986  -1.672
O12   -0.657  -0.859  -2.621
H13   1.992   1.034   -2.591
H14   1.722   2.676   -1.963
H15   2.673   1.485   -1.032
H16   1.326   -0.834  -0.960
H17   2.265   0.219   1.068
H18   1.015   -0.087  3.086
H19   -1.021  -1.639  2.474
H20   -1.455  -0.009  2.917
H21   -2.569  -0.908  0.777
H22   -1.790  0.665   0.623
H23   -0.532  -1.997  -0.122

Bonds of each atom but hydrogen, with their lengths:
C1: C2 1.503, H13 1.090, H14 1.085, H15 1.090
C2: C1 1.503, O3 1.209, C4 1.531
O3: C2 1.209
C4: C2 1.531, C5 1.509, C9 1.521, H16 1.091
C5: C4 1.509, C6 1.334, H17 1.083
C6: C5 1.334, C7 1.499, H18 1.083
C7: C6 1.499, C8 1.524, H19 1.095, H20 1.090
C8: C7 1.524, C9 1.516, H21 1.087, H22 1.089
C9: C4 1.521, C8 1.516, N10 1.514, H23 1.094
N10: C9 1.514, O11 1.216, O12 1.223
O11: N10 1.216
O12: N10 1.223

Double bonds: C2=O3, C5=C6, N10=O11

SMILES: CC(=O)[C@H]1C=CCC[C@H]1[N+](=O)[O-]

---

atom  x (Å)   y (Å)   z (Å)
C1    -0.710  -3.312  -0.421
O2    -1.774  -2.552  0.112
C3    -2.194  -1.525  -0.773
C4    -1.153  -0.479  -0.971
C5    -0.626  0.090   -2.103
C6    0.343   1.048   -1.687
C7    0.390   1.028   -0.314
C8    1.255   1.778   0.649
C9    2.215   0.841   1.382
C10   0.428   2.591   1.645
N11   -0.534  0.103   0.107
H12   -0.464  -4.072  0.316
H13   -1.007  -3.797  -1.355
H14   0.169   -2.692  -0.614
H15   -3.091  -1.110  -0.314
H16   -2.467  -1.939  -1.749
H17   -0.908  -0.151  -3.114
H18   0.946   1.676   -2.320
H19   1.846   2.471   0.046
H20   2.824   0.278   0.677
H21   1.664   0.126   1.996
H22   2.876   1.403   2.042
H23   1.079   3.170   2.300
H24   -0.175  1.936   2.275
H25   -0.245  3.275   1.131
H26   -0.686  -0.185  1.056

Bonds of each atom but hydrogen, with their lengths:
C1: O2 1.412, H12 1.087, H13 1.094, H14 1.093
O2: C1 1.412, C3 1.419
C3: O2 1.419, C4 1.489, H15 1.090, H16 1.095
C4: C3 1.489, C5 1.372, N11 1.373
C5: C4 1.372, C6 1.425, H17 1.077
C6: C5 1.425, C7 1.374, H18 1.076
C7: C6 1.374, C8 1.496, N11 1.374
C8: C7 1.496, C9 1.529, C10 1.529, H19 1.092
C9: C8 1.529, H20 1.089, H21 1.092, H22 1.090
C10: C8 1.529, H23 1.090, H24 1.091, H25 1.089
N11: C4 1.373, C7 1.374, H26 1.003

Aromatic bonds: C4:C5, C4:N11, C5:C6, C6:C7, C7:N11

SMILES: COCc1ccc(C(C)C)[nH]1